Bond strengths (calculated, gas phase, 298.15 K, ±0.02 eV)

**CC1CCN(C=O)C(=O)C1**

bond	radicals formed	bond dissociation enthalpy (eV)
C-C	[CH3] (methyl radical) + O=CN1CC[CH]CC1=O	3.837
C-H	CC1[CH]C(=O)N(C=O)CC1 + [H] (hydrogen atom)	4.018
C-H	CC1C[CH]N(C=O)C(=O)C1 + [H] (hydrogen atom)	4.052
C-H	C[C]1CCN(C=O)C(=O)C1 + [H] (hydrogen atom)	4.195
C-H	CC1CCN([C]=O)C(=O)C1 + [H] (hydrogen atom)	4.212
C-N	CC1CC[N]C(=O)C1 + [CH]=O (formyl radical)	4.312
C-H	CC1[CH]CN(C=O)C(=O)C1 + [H] (hydrogen atom)	4.331
C-H	[CH2]C1CCN(C=O)C(=O)C1 + [H] (hydrogen atom)	4.433

**CC(C)C(=O)CC(=O)CCl**

bond	radicals formed	bond dissociation enthalpy (eV)
C-Cl	[CH2]C(=O)CC(=O)C(C)C + [Cl] (chlorine atom)	3.317
C-C	CC(C)[C]=O + [CH2]C(=O)CCl	3.349
C-C	[CH2]C(=O)C(C)C + O=[C]CCl	3.400
C-C	[CH3] (methyl radical) + C[CH]C(=O)CC(=O)CCl	3.476
C-C	CC(C)C(=O)C[C]=O + [CH2]Cl	3.537
C-C	C[CH]C (isopropyl radical) + O=[C]CC(=O)CCl	3.625
C-H	C[C](C)C(=O)CC(=O)CCl + [H] (hydrogen atom)	3.811
C-H	CC(C)C(=O)CC(=O)[CH]Cl + [H] (hydrogen atom)	3.934
C-H	CC(C)C(=O)[CH]C(=O)CCl + [H] (hydrogen atom)	4.019
C-H	[CH2]C(C)C(=O)CC(=O)CCl + [H] (hydrogen atom)	4.408

**CC1CCCNC1C(C)(C)C**

bond	radicals formed	bond dissociation enthalpy (eV)
C-C	CC1[CH]NCCC1 + C[C](C)C (tert-butyl radical)	3.206
C-C	C[C](C)C1NCCCC1C + [CH3] (methyl radical)	3.530
C-C	[CH3] (methyl radical) + CC(C)(C)C1[CH]CCCN1	3.713
C-H	CC1CCCN[C]1C(C)(C)C + [H] (hydrogen atom)	3.882
C-H	CC1CC[CH]NC1C(C)(C)C + [H] (hydrogen atom)	3.983
N-H	CC1CCC[N]C1C(C)(C)C + [H] (hydrogen atom)	4.063
C-H	C[C]1CCCNC1C(C)(C)C + [H] (hydrogen atom)	4.222
C-H	CC1C[CH]CNC1C(C)(C)C + [H] (hydrogen atom)	4.306
C-H	CC1[CH]CCNC1C(C)(C)C + [H] (hydrogen atom)	4.314
C-H	[CH2]C1CCCNC1C(C)(C)C + [H] (hydrogen atom)	4.339
C-H	[CH2]C(C)(C)C1NCCCC1C + [H] (hydrogen atom)	4.339

**O=C(O)CC[SiH3]**

bond	radicals formed	bond dissociation enthalpy (eV)
C-C	[CH2]C(=O)O + [CH2][SiH3]	3.602
C-Si	[CH2]CC(=O)O + [SiH3]	3.712
C-C	O=[C]O + [CH2]C[SiH3]	3.928
C-H	O=C(O)[CH]C[SiH3] + [H] (hydrogen atom)	3.937
Si-H	O=C(O)CC[SiH2] + [H] (hydrogen atom)	4.021
C-H	O=C(O)C[CH][SiH3] + [H] (hydrogen atom)	4.252
C-O	O=[C]CC[SiH3] + [OH] (hydroxyl radical)	4.734
O-H	[O]C(=O)CC[SiH3] + [H] (hydrogen atom)	4.755

**COc1cnc(C)[nH]1**

bond	radicals formed	bond dissociation enthalpy (eV)
C-O	[CH3] (methyl radical) + Cc1ncc([O])[nH]1	2.036
N-H	COC1=CN=C(C)[N]1 + [H] (hydrogen atom)	3.458
C-H	[CH2]c1ncc(OC)[nH]1 + [H] (hydrogen atom)	3.841
C-H	[CH2]Oc1cnc(C)[nH]1 + [H] (hydrogen atom)	4.280
C-O	C[O] (methoxy radical) + Cc1nc[c][nH]1	4.617
C-C	COc1cn[c][nH]1 + [CH3] (methyl radical)	4.738
C-H	COc1[c]nc(C)[nH]1 + [H] (hydrogen atom)	5.124

**N#CC(N)(O)C[N+](=O)[O-]**

bond	radicals formed	bond dissociation enthalpy (eV)
C-N	[CH2]C(N)(O)C#N + O=[N+][O-]	2.621
C-C	N#C[C](N)O + [CH2][N+](=O)[O-]	3.242
C-N	N#C[C](O)C[N+](=O)[O-] + [NH2] (amino radical)	3.387
C-O	N#C[C](N)C[N+](=O)[O-] + [OH] (hydroxyl radical)	3.472
C-H	N#CC(N)(O)[CH][N+](=O)[O-] + [H] (hydrogen atom)	4.360
N-H	N#CC([NH])(O)C[N+](=O)[O-] + [H] (hydrogen atom)	4.572
C-C	[C]#N + N[C](O)C[N+](=O)[O-]	4.605
O-H	N#CC(N)([O])C[N+](=O)[O-] + [H] (hydrogen atom)	4.700

**C1CCC2CNC2NC1**

bond	radicals formed	bond dissociation enthalpy (eV)
C-H	C1CCC2CN[C]2NC1 + [H] (hydrogen atom)	4.027
C-H	[CH]1CCCC2CNC2N1 + [H] (hydrogen atom)	4.051
C-H	[CH]1NC2NCCCCC12 + [H] (hydrogen atom)	4.079
N-H	C1CCC2CNC2[N]C1 + [H] (hydrogen atom)	4.095
N-H	C1CCC2C[N]C2NC1 + [H] (hydrogen atom)	4.132
C-H	[CH]1CCCNC2NCC12 + [H] (hydrogen atom)	4.212
C-H	C1CC[C]2CNC2NC1 + [H] (hydrogen atom)	4.214
C-H	[CH]1CCNC2NCC2C1 + [H] (hydrogen atom)	4.242
C-H	[CH]1CCC2CNC2NC1 + [H] (hydrogen atom)	4.330